## Computed reaction enthalpies from bond strengths (isolated molecules, 298.15 K, bond dissociation enthalpies in kJ/mol, from a machine-learned potential, ±3 kJ/mol)

COC(Cc1ccccc1)=NCC1CC1 + Br (hydrogen bromide) → COC(Cc1ccccc1)=NCBr + C1CC1 (cyclopropane); broken C-C in COC(Cc1ccccc1)=NCC1CC1 372.9, Br-H in Br (hydrogen bromide) 364.7; formed C-Br in COC(Cc1ccccc1)=NCBr 256.5, C-H in C1CC1 (cyclopropane) 454.7; ΔH 737.6 - 711.2 = 26.4 kJ/mol